**Proton affinities of O=C1CC(O)CCN1O (calculated, isolated molecules, 298.15 K, ±2 kJ/mol)**

| ion formed | atom | proton affinity (kJ/mol) |
| --- | --- | --- |
| OC1CCN(O)C(=[OH+])C1 | O | 890 |
| O=C1CC([OH2+])CCN1O | O | 759 |